Computed geometry and vibrations (isolated molecules, Å, at the energy minimum)

C=CN(C)c1nc(OC(F)(F)F)ns1, C6H6F3N3OS:

Harmonic vibrations (cm^-1): 28, 55, 65, 85, 102, 168, 176, 205, 253, 257, 300, 349, 364, 401, 448, 497, 543, 614, 628, 631, 682, 686, 730, 733, 754, 861, 871, 918, 955, 969, 1041, 1084, 1158, 1167, 1244, 1257, 1290, 1309, 1352, 1381, 1416, 1439, 1476, 1507, 1514, 1567, 1599, 1694, 3044, 3110, 3181, 3189, 3191, 3278
Zero-point energy: 346 kJ/mol
Entropy at 298.15 K (vibrations below 60 cm^-1 counted as 60): 483.3 J/(mol K)
Rotational constants (GHz): 1.852, 0.285, 0.259

20
C=CN(C)c1nc(OC(F)(F)F)ns1 C6H6F3N3OS
H 1.31 -3.13 -3.28
C 0.78 -1.77 -1.80
N 0.69 0.03 2.32
H -0.15 0.45 -3.11
O -0.67 1.94 2.38
H 1.40 -2.24 -1.05
F -0.87 1.08 4.43
H -1.54 -0.56 -2.67
H 0.12 -1.82 -3.82
N -0.44 0.80 0.43
F 0.85 2.29 3.98
F -1.09 3.19 4.08
S 1.13 -1.07 1.15
N 0.08 -0.65 -1.35
C -0.10 0.88 1.74
C 0.72 -2.26 -3.04
C -0.76 0.09 -2.28
C -0.43 2.10 3.72
H -1.20 0.92 -1.75
C 0.18 -0.25 -0.06

C=CN(C[C@@H](O)S)S(=O)(=O)c1cnno1, C6H9N3O4S2:

Harmonic vibrations (cm^-1): 34, 37, 55, 69, 98, 135, 158, 174, 200, 238, 260, 285, 311, 335, 347, 357, 369, 414, 437, 468, 497, 560, 602, 632, 679, 686, 690, 730, 780, 839, 870, 901, 927, 972, 1000, 1008, 1024, 1046, 1096, 1099, 1136, 1188, 1219, 1270, 1285, 1312, 1348, 1352, 1359, 1375, 1424, 1427, 1440, 1457, 1493, 1573, 1685, 2693, 3058, 3087, 3149, 3178, 3235, 3272, 3313, 3825
Zero-point energy: 440 kJ/mol
Entropy at 298.15 K (vibrations below 60 cm^-1 counted as 60): 521.5 J/(mol K)
Rotational constants (GHz): 0.652, 0.405, 0.327

24
C=CN(C[C@@H](O)S)S(=O)(=O)c1cnno1 C6H9N3O4S2
H 1.54 3.62 0.18
N 0.47 0.59 -0.88
C -2.73 -1.48 -0.30
H 2.39 2.01 0.49
C 1.56 2.55 0.06
C 1.27 -0.56 1.16
H 2.62 -2.49 1.06
H -0.08 -1.43 2.25
S 2.70 -1.43 1.87
H -2.70 -2.43 -0.80
C -2.03 -0.34 -0.53
H 1.37 -1.28 -0.85
O -2.39 0.59 0.35
N -3.38 -0.04 1.18
C 0.57 1.97 -0.62
H -0.24 2.55 -1.04
O -0.46 -1.22 -2.29
C 1.46 -0.33 -0.33
O 0.06 -1.26 1.31
O -1.31 1.11 -2.50
S -0.81 0.03 -1.73
H 2.44 0.09 -0.52
N -3.55 -1.21 0.77
H 1.24 0.39 1.70

C=CN(C[C@@H]1C[C@@H](F)[C@@H]1O)[C@H]1[C@H]2NCC[C@]21OC, C13H21FN2O2:

Harmonic vibrations (cm^-1): 15, 44, 57, 69, 96, 104, 134, 149, 161, 174, 182, 197, 202, 241, 247, 267, 296, 324, 343, 371, 400, 427, 466, 509, 525, 563, 598, 634, 668, 715, 737, 752, 816, 830, 842, 852, 858, 864, 904, 937, 948, 954, 988, 993, 1003, 1033, 1046, 1057, 1065, 1086, 1108, 1110, 1127, 1136, 1146, 1174, 1182, 1183, 1202, 1205, 1215, 1224, 1230, 1246, 1262, 1264, 1270, 1277, 1289, 1308, 1323, 1338, 1342, 1352, 1374, 1390, 1398, 1435, 1440, 1446, 1464, 1467, 1482, 1491, 1502, 1504, 1514, 1516, 1526, 1675, 2987, 3005, 3044, 3047, 3055, 3060, 3066, 3081, 3083, 3090, 3093, 3104, 3110, 3145, 3160, 3169, 3182, 3188, 3264, 3532, 3849
Zero-point energy: 880 kJ/mol
Entropy at 298.15 K (vibrations below 60 cm^-1 counted as 60): 574.1 J/(mol K)
Rotational constants (GHz): 0.580, 0.284, 0.257

39
C=CN(C[C@@H]1C[C@@H](F)[C@@H]1O)[C@H]1[C@H]2NCC[C@]21OC C13H21FN2O2
H -3.23 1.60 -2.37
C 1.83 2.29 1.84
H 2.29 2.97 2.54
C 2.27 -0.04 -0.17
C -1.20 0.47 0.17
C -1.33 -1.88 0.78
C 0.44 -0.51 1.62
H -0.41 1.20 -0.01
H 2.00 -1.62 2.76
H 3.32 0.28 -0.17
H 0.74 2.30 1.97
H -2.60 3.55 -1.45
C -1.20 -2.82 1.72
H 0.05 -0.15 2.57
H 1.72 0.61 -0.85
C 1.80 0.03 1.27
H -2.11 -1.99 0.03
H -1.89 -0.59 -3.08
H -1.82 0.88 0.98
H -0.46 -2.77 2.50
C -2.05 0.31 -1.08
H -0.34 -0.67 -2.19
O 2.35 1.00 2.10
H 2.06 2.61 0.82
H 2.99 -1.85 -1.15
F -1.24 1.77 -3.99
H 1.24 -1.67 -1.14
N 2.09 -2.27 0.71
H -0.21 1.84 -2.27
C -1.25 -0.10 -2.34
H -2.95 -0.27 -0.87
O -2.33 2.79 -0.93
H -1.86 -3.68 1.70
C -1.12 1.39 -2.67
C 2.14 -1.52 -0.56
C 1.69 -1.37 1.76
C -2.32 1.67 -1.77
N -0.53 -0.76 0.60
H 1.44 -3.04 0.64

C=CN(C/C=N/O)c1oc(CSc2ncccn2)cc1C(N)=O, C14H15N5O3S:

Harmonic vibrations (cm^-1): 13, 16, 24, 44, 53, 72, 82, 96, 110, 132, 141, 151, 166, 177, 206, 238, 247, 275, 285, 334, 353, 368, 376, 393, 399, 419, 434, 442, 450, 456, 482, 586, 625, 636, 642, 648, 665, 687, 708, 729, 745, 764, 775, 788, 790, 809, 820, 849, 874, 880, 942, 977, 989, 995, 999, 1002, 1005, 1017, 1063, 1082, 1088, 1106, 1110, 1125, 1155, 1192, 1205, 1226, 1257, 1262, 1285, 1286, 1293, 1311, 1345, 1358, 1380, 1398, 1422, 1442, 1443, 1452, 1462, 1488, 1499, 1596, 1617, 1632, 1653, 1666, 1689, 1716, 1742, 3043, 3082, 3090, 3124, 3145, 3174, 3177, 3179, 3202, 3225, 3269, 3270, 3507, 3692, 3837
Zero-point energy: 756 kJ/mol
Entropy at 298.15 K (vibrations below 60 cm^-1 counted as 60): 651.5 J/(mol K)
Rotational constants (GHz): 0.348, 0.159, 0.133

38
C=CN(C/C=N/O)c1oc(CSc2ncccn2)cc1C(N)=O C14H15N5O3S
C -0.65 -3.65 -0.06
O -1.47 -4.54 -0.17
H 0.97 -4.85 0.03
H 3.08 -1.15 2.49
H 2.13 0.60 1.48
H 1.10 0.90 0.09
H 0.25 5.46 -2.02
C -0.58 4.98 -0.08
H 3.49 0.29 -0.68
H 1.36 -3.15 -0.05
H -0.11 5.79 0.45
H -4.05 0.17 -1.56
H -3.03 -2.39 -1.13
S -2.42 1.68 -2.37
C 1.66 0.12 0.61
C -0.42 -1.11 0.36
C -0.38 4.79 -1.44
C -1.40 4.06 0.55
H -1.62 4.14 1.61
C 1.04 -1.67 2.18
O -1.14 0.01 0.06
H 2.32 -2.32 3.70
C -1.06 -2.23 -0.08
H 0.21 -2.28 2.51
C 2.22 -1.70 2.82
C -1.71 2.96 -1.40
C -2.28 -1.76 -0.68
O 3.81 -1.89 -1.51
H -3.52 1.30 -0.29
C -2.28 -0.42 -0.59
C -3.18 0.64 -1.09
N 2.74 -1.62 -0.65
C 2.73 -0.40 -0.30
N 0.74 -0.88 1.08
N 0.68 -3.88 0.08
N -1.98 3.05 -0.10
H 3.70 -2.82 -1.72
N -0.93 3.78 -2.12

C=CN(Cc1ccccc1NO)c1cnncn1, C12H13N5O:

Harmonic vibrations (cm^-1): 30, 48, 69, 85, 113, 120, 144, 171, 193, 236, 261, 278, 327, 340, 388, 404, 424, 456, 489, 492, 522, 555, 606, 616, 634, 678, 688, 746, 754, 784, 793, 817, 837, 865, 880, 895, 927, 949, 963, 985, 989, 995, 996, 1033, 1057, 1063, 1072, 1084, 1136, 1176, 1200, 1206, 1242, 1270, 1278, 1320, 1331, 1337, 1374, 1378, 1384, 1389, 1432, 1462, 1489, 1506, 1507, 1523, 1554, 1568, 1602, 1639, 1658, 1688, 3105, 3151, 3177, 3180, 3189, 3195, 3208, 3209, 3232, 3233, 3272, 3437, 3830
Zero-point energy: 646 kJ/mol
Entropy at 298.15 K (vibrations below 60 cm^-1 counted as 60): 522.9 J/(mol K)
Rotational constants (GHz): 0.550, 0.360, 0.262

31
C=CN(Cc1ccccc1NO)c1cnncn1 C12H13N5O
C 1.03 2.07 -2.19
C 1.26 -1.04 2.78
H -0.05 3.90 -2.47
N 0.69 -1.45 0.43
H 1.97 -2.22 -1.93
H 0.04 -1.84 -1.49
H 2.28 -1.40 2.71
C 0.38 -0.99 1.67
N 0.91 -0.61 3.97
C -1.09 -0.02 3.09
C 2.38 -2.53 -0.98
C 1.86 -2.19 0.20
H 2.34 -2.54 1.10
N -0.32 -0.09 4.15
C -0.24 -1.17 -0.67
H 1.84 0.13 -1.79
H -2.07 0.42 3.24
N -2.50 0.57 -0.46
C -1.32 1.11 -1.03
N -0.82 -0.44 1.84
C 0.97 0.77 -1.72
O -3.42 1.61 -0.11
H 1.95 2.44 -2.64
C -1.26 2.41 -1.52
H -4.20 1.38 -0.61
H -2.12 3.05 -1.42
H 3.27 -3.14 -0.99
C -0.20 0.27 -1.14
H -2.25 0.13 0.42
H -1.23 -1.46 -0.36
C -0.09 2.88 -2.10

C=CN(N)[C@@](Br)(Sc1noc(Cl)n1)[N+](=O)[O-], C5H5BrClN5O3S:

Harmonic vibrations (cm^-1): 35, 44, 50, 66, 81, 118, 128, 160, 177, 198, 210, 221, 253, 310, 336, 357, 369, 385, 397, 435, 454, 458, 594, 630, 677, 702, 705, 728, 775, 828, 862, 887, 897, 912, 983, 990, 1004, 1018, 1061, 1236, 1256, 1291, 1310, 1334, 1350, 1355, 1454, 1468, 1561, 1644, 1671, 1688, 3178, 3234, 3273, 3445, 3567
Zero-point energy: 328 kJ/mol
Entropy at 298.15 K (vibrations below 60 cm^-1 counted as 60): 545.5 J/(mol K)
Rotational constants (GHz): 0.643, 0.217, 0.196

21
C=CN(N)[C@@](Br)(Sc1noc(Cl)n1)[N+](=O)[O-] C5H5BrClN5O3S
H 1.19 0.96 1.28
C 1.04 -0.79 -0.65
Br 2.91 -0.95 -1.26
Cl -3.78 0.03 2.56
C 0.97 1.42 0.33
H 1.22 1.58 -2.21
C -2.43 -0.84 2.06
C -0.61 -1.53 1.41
S 1.07 -1.64 0.94
O -1.05 -1.48 -1.41
N 0.43 0.98 -1.98
N -1.28 -0.37 1.70
H 1.34 3.36 0.99
N -1.29 -2.63 1.58
H 0.82 3.24 -0.77
O 0.65 -2.35 -2.43
H -0.42 1.53 -2.04
N 0.14 -1.61 -1.62
C 1.05 2.74 0.16
O -2.53 -2.17 2.04
N 0.56 0.52 -0.66